## Bonds broken and formed, calculated (gas phase, 298.15 K, bond dissociation enthalpies in kJ/mol, ±2 kJ/mol)

CCNC(=O)c1cccc(C#N)c1 + [H][H] → CCNC(=O)c1ccccc1 + C#N; broken C-C in CCNC(=O)c1cccc(C#N)c1 557.5, H-H in [H][H] 435.4; formed C-H in CCNC(=O)c1ccccc1 471.7, C-H in C#N 528.3; ΔH 992.9 - 1000.0 = -7.1 kJ/mol